## Deprotonation enthalpies (computed, isolated molecules, 298.15 K, ±0.5 kcal/mol)

### C#Cc1ccc2cc(Cc3ccccc3)oc2c1

{"ion_formed": "[C-]#Cc1ccc2cc(Cc3ccccc3)oc2c1", "atom": "C", "deprotonation_enthalpy_kcal_per_mol": 371.1}

### C=Cc1ccnc(CO)n1

{"ion_formed": "C=Cc1ccnc(C[O-])n1", "atom": "O", "deprotonation_enthalpy_kcal_per_mol": 375.4}

### CC(=O)C1CCN(C(C)C)C(=O)C1

{"ion_formed": "[CH2-]C(=O)C1CCN(C(C)C)C(=O)C1", "atom": "C", "deprotonation_enthalpy_kcal_per_mol": 358.9}
{"ion_formed": "CC(=O)[C-]1CCN(C(C)C)C(=O)C1", "atom": "C", "deprotonation_enthalpy_kcal_per_mol": 359.2}
{"ion_formed": "CC(=O)C1[CH-]C(=O)N(C(C)C)CC1", "atom": "C", "deprotonation_enthalpy_kcal_per_mol": 367.0}

### NN(C(=O)O)c1ccncc1

{"ion_formed": "NN(C(=O)[O-])c1ccncc1", "atom": "O", "deprotonation_enthalpy_kcal_per_mol": 324.7}

### C=CNC(C=C)CO

{"ion_formed": "C=C[N-]C(C=C)CO", "atom": "N", "deprotonation_enthalpy_kcal_per_mol": 359.7}
{"ion_formed": "C=CNC(C=C)C[O-]", "atom": "O", "deprotonation_enthalpy_kcal_per_mol": 363.5}